Enthalpies of isomers (calculated, isolated molecules, 298.15 K)

C8H16FNO (±0.2 kcal/mol)

isomer,ΔH relative to the lowest isomer listed (kcal/mol)
CO/C(CCF)=N/CC(C)C,0.0
CO/C(CCF)=N\CC(C)C,3.2

C12H16N2 (±0.2 kcal/mol)

isomer,ΔH relative to the lowest isomer listed (kcal/mol)
C(=N/c1ccccc1)/N1CCCCC1,6.2
C(=N\c1ccccc1)/N1CCCCC1,0.0

C14H20F3NO2S (±0.9 kcal/mol)

isomer,ΔH relative to the lowest isomer listed (kcal/mol)
CCN1CC(C#C[C@@H]2COC[C@H](OC(F)(F)F)[C@H]2SC)C1,84.3
O=C(O[C@@]1(C(F)(F)F)CCCS1)[C@H]1C[C@@H]2CCCC[C@@H]2N1,0.0

C5H9NO2S (±0.19 kcal/mol)

isomer,ΔH relative to the lowest isomer listed (kcal/mol)
O=[N+]([O-])[C@@H]1CC[C@@H](S)C1,0.0
O=[N+]([O-])[C@@H]1CC[C@H](S)C1,0.0

C10H17F3N2O (±0.3 kcal/mol)

isomer,ΔH relative to the lowest isomer listed (kcal/mol)
FC(F)(F)O[C@@H]1CNCC[C@H]2CCNC[C@@H]21,2.6
FC(F)(F)O[C@@H]1CNCC[C@@H]2CCNC[C@@H]21,5.0
FC(F)(F)O[C@@H]1CNCC[C@H]2CCNC[C@H]21,0.2
FC(F)(F)O[C@@H]1CNCC[C@@H]2CCNC[C@H]21,0.0

C13H19NSi (±0.2 kcal/mol)

isomer,ΔH relative to the lowest isomer listed (kcal/mol)
C[Si](C)(C)/C=C/[C@@H]1C[C@@H]1c1ccncc1,1.1
C[Si](C)(C)/C=C\[C@@H]1C[C@H]1c1ccncc1,1.2
C[Si](C)(C)/C=C\[C@@H]1C[C@@H]1c1ccncc1,3.0
C[Si](C)(C)/C=C/[C@@H]1C[C@H]1c1ccncc1,0.0

C13H13N3S2 (±0.3 kcal/mol)

isomer,ΔH relative to the lowest isomer listed (kcal/mol)
c1cc2c(cc1Sc1c[nH]nn1)[C@@H]1SCC[C@@H]1C2,0.0
c1cc2c(cc1Sc1c[nH]nn1)[C@@H]1SCC[C@H]1C2,9.9

C16H27BrN4O (±0.3 kcal/mol)

isomer,ΔH relative to the lowest isomer listed (kcal/mol)
C=Cc1nc(Br)c([C@@](C)(N2CCC[C@@H](NO)C2)C(C)(C)C)[nH]1,0.0
C=Cc1nc(Br)c([C@@](C)(N2CCC[C@H](NO)C2)C(C)(C)C)[nH]1,0.6